Geometry, calculated (gas phase, Å, at the energy minimum)

19
C5H10O3S
H 0.1471 -0.5279 -1.1490
H -0.5687 1.6378 -0.1298
H -1.0034 -2.9963 -0.6403
H 2.8177 3.1273 0.2818
O 1.9007 1.7147 -1.0161
C 0.0572 0.9457 0.4368
C -1.8458 -2.3840 -0.9535
H 1.0669 3.4717 -0.1553
S -1.9065 -0.9220 0.0806
O -1.9443 -1.4092 1.4942
C 1.8533 2.7399 -0.0183
H -2.7835 -2.9128 -0.8067
H -1.7479 -2.0748 -1.9930
H 0.0422 -1.6237 1.4008
H -0.2559 0.9726 1.4835
C 1.4916 1.3651 0.3115
H 2.2119 0.7550 0.8427
O 0.5962 -1.4135 0.6259
C -0.1288 -0.4655 -0.0959
SMILES: C[S@@](=O)[C@H](O)C[C@@H]1CO1

19
C5H10O3S
O 0.6294 1.9331 -1.4673
H 0.9770 1.4655 1.1673
H -0.6821 0.9745 1.5201
H 0.5979 -3.1441 -0.0187
H -0.9110 -3.6025 -0.8647
H 0.2994 -1.4456 2.0377
C 0.1114 3.0681 -0.7675
C -0.1683 -2.8228 -0.7204
H -1.3346 1.4337 -0.8728
H 1.1791 -0.4854 -0.4157
C 0.0947 0.9787 0.7514
O 1.0536 -1.1128 1.5166
O -1.5157 -1.8373 1.3244
H 0.8096 3.5377 -0.0865
H 0.2637 -2.5325 -1.6768
H -0.4941 3.7344 -1.3674
S -1.0257 -1.4125 -0.0236
C -0.3733 1.7246 -0.4635
C 0.4889 -0.4549 0.4274
SMILES: C[S@@](=O)[C@H](O)C[C@H]1CO1